Acidities (computed, isolated molecules, 298.15 K, ±0.5 kcal/mol)

NCNS(=O)(=O)CS

ion formed,atom,deprotonation enthalpy (kcal/mol)
NCNS(=O)(=O)C[S-],S,333.9
NC[N-]S(=O)(=O)CS,N,339.5
NCNS(=O)(=O)[CH-]S,C,356.7

C=CC(O)CCO

ion formed,atom,deprotonation enthalpy (kcal/mol)
C=CC([O-])CCO,O,357.4
C=CC(O)CC[O-],O,357.6

CC(C)(C)C1CC(=O)N(c2ccccc2)C1

ion formed,atom,deprotonation enthalpy (kcal/mol)
CC(C)(C)C1[CH-]C(=O)N(c2ccccc2)C1,C,363.1

CSCNS(=O)(=O)COC(C)=O

ion formed,atom,deprotonation enthalpy (kcal/mol)
CSC[N-]S(=O)(=O)COC(C)=O,N,336.1
[CH2-]C(=O)OCS(=O)(=O)NCSC,C,350.1
CSCNS(=O)(=O)[CH-]OC(C)=O,C,358.9

CSC(=O)CS

ion formed,atom,deprotonation enthalpy (kcal/mol)
CSC(=O)C[S-],S,342.7
CSC(=O)[CH-]S,C,351.1

O=C1C=C(S)C(=O)O1

ion formed,atom,deprotonation enthalpy (kcal/mol)
O=C1C=C([S-])C(=O)O1,S,315.9

N#CC1CC(C=O)OC1=O

ion formed,atom,deprotonation enthalpy (kcal/mol)
N#C[C-]1CC(C=O)OC1=O,C,328.9
N#CC1C[C-](C=O)OC1=O,C,342.1

C#CC1CCC(=O)C(OC)C1

ion formed,atom,deprotonation enthalpy (kcal/mol)
C#CC1C[CH-]C(=O)C(OC)C1,C,359.9
C#CC1CCC(=O)[C-](OC)C1,C,361.5
[C-]#CC1CCC(=O)C(OC)C1,C,369.8